Calculated reaction enthalpies from bond strengths (gas phase, 298.15 K, bond dissociation enthalpies in kJ/mol, ±2 kJ/mol):

c1cc(C2COCO2)ccn1 + Br -> BrC1COCO1 + c1ccncc1: ΔH 24.2 kJ/mol
  broken: C-C in c1cc(C2COCO2)ccn1 414.0, Br-H in Br 364.7
  formed: C-Br in BrC1COCO1 286.3, C-H in c1ccncc1 468.2